# Tautomeric equilibria (calculated, isolated molecules, 298.15 K, ±0.4 kcal/mol)

tautomer A	tautomer B	ΔH (A to B) (kcal/mol)	ΔG (A to B) (kcal/mol)
C#CCSC(=C)O	C#CCSC(C)=O	-19.5	-20.3
C=CC=C(O)SCC1CO1	C=CCC(=O)SCC1CO1	-10.0	-11.2